Conformers, calculated (gas phase, atoms numbered as in the SMILES, hydrogens last, ±0.1 kcal/mol):

**COC(CC(C)=O)(OC)c1ccc(Cl)cc1**

conformer	shape	ΔE (kcal/mol)
1	C1-O2-C3-C4 -54°; O2-C3-C4-C5 -59°; C3-C4-C5-C6 -101°; O2-C3-O8-C9 54°; O2-C3-C10-C11 -162°	0.00
2	C1-O2-C3-C4 60°; O2-C3-C4-C5 71°; C3-C4-C5-C6 -68°; O2-C3-O8-C9 -58°; O2-C3-C10-C11 172°	1.58
3	C1-O2-C3-C4 -56°; O2-C3-C4-C5 -172°; C3-C4-C5-C6 -83°; O2-C3-O8-C9 54°; O2-C3-C10-C11 -157°	2.00
4	C1-O2-C3-C4 58°; O2-C3-C4-C5 -90°; C3-C4-C5-C6 -89°; O2-C3-O8-C9 -54°; O2-C3-C10-C11 163°	2.25
5	C1-O2-C3-C4 -57°; O2-C3-C4-C5 -165°; C3-C4-C5-C6 101°; O2-C3-O8-C9 54°; O2-C3-C10-C11 28°	2.36

**COC(CC(C)=O)(OC)c1ccncc1**

conformer	shape	ΔE (kcal/mol)
1	C1-O2-C3-C4 -54°; O2-C3-C4-C5 -59°; C3-C4-C5-C6 -103°; O2-C3-O8-C9 53°; O2-C3-C10-C11 24°	0.00
2	C1-O2-C3-C4 -56°; O2-C3-C4-C5 -172°; C3-C4-C5-C6 -83°; O2-C3-O8-C9 54°; O2-C3-C10-C11 -157°	1.90
3	C1-O2-C3-C4 -178°; O2-C3-C4-C5 31°; C3-C4-C5-C6 -89°; O2-C3-O8-C9 -61°; O2-C3-C10-C11 -141°	2.01
4	C1-O2-C3-C4 56°; O2-C3-C4-C5 44°; C3-C4-C5-C6 65°; O2-C3-O8-C9 58°; O2-C3-C10-C11 165°	3.88

**COC(CC(C)C)(OC)[C@H]1CO1**

conformer	shape	ΔE (kcal/mol)
1	C1-O2-C3-C4 -54°; O2-C3-C4-C5 -174°; C3-C4-C5-C6 -146°; O2-C3-O8-C9 57°; O2-C3-C10-C11 -9°	0.00
2	C1-O2-C3-C4 178°; O2-C3-C4-C5 -77°; C3-C4-C5-C6 63°; O2-C3-O8-C9 -60°; O2-C3-C10-C11 -155°	0.07
3	C1-O2-C3-C4 -59°; O2-C3-C4-C5 -69°; C3-C4-C5-C6 66°; O2-C3-O8-C9 47°; O2-C3-C10-C11 -158°	0.81
4	C1-O2-C3-C4 174°; O2-C3-C4-C5 -30°; C3-C4-C5-C6 -62°; O2-C3-O8-C9 -45°; O2-C3-C10-C11 -147°	1.39
5	C1-O2-C3-C4 40°; O2-C3-C4-C5 58°; C3-C4-C5-C6 89°; O2-C3-O8-C9 53°; O2-C3-C10-C11 -17°	1.98